Bond strengths (computed, isolated molecules, 298.15 K, machine-learned potential, ±2 kJ/mol)

**CC(S)CCC(C)(C)C**

bond: radicals formed, bond dissociation enthalpy (kJ/mol)
C-S: C[CH]CCC(C)(C)C + [SH], 310
C-C: C[CH]S + [CH2]CC(C)(C)C, 346
C-C: [CH3] + CC(C)(C)CC[CH]S, 351
C-C: [CH2]CC(C)S + C[C](C)C, 359
C-C: C[C](C)CCC(C)S + [CH3], 362
S-H: CC([S])CCC(C)(C)C + [H], 366
C-C: [CH2]C(C)S + [CH2]C(C)(C)C, 368
C-H: C[C](S)CCC(C)(C)C + [H], 389
C-H: CC(S)[CH]CC(C)(C)C + [H], 406
C-H: CC(S)C[CH]C(C)(C)C + [H], 415
C-H: [CH2]C(S)CCC(C)(C)C + [H], 421
C-H: [CH2]C(C)(C)CCC(C)S + [H], 426

**CN1CCC(F)CC1**

C-N: [CH3] + FC1CC[N]CC1, 337
C-H: CN1[CH]CC(F)CC1 + [H], 389
C-H: [CH2]N1CCC(F)CC1 + [H], 389
C-H: CN1CC[C](F)CC1 + [H], 417
C-H: CN1C[CH]C(F)CC1 + [H], 424
C-F: CN1CC[CH]CC1 + [F], 483